## Reaction enthalpies from bond strengths, calculated (gas phase, 298.15 K, bond dissociation enthalpies in kJ/mol, from a machine-learned potential, ±2 kJ/mol)

OC(O)COc1ccccc1 + C -> CCOc1ccccc1 + OCO; broken C-C in OC(O)COc1ccccc1 370.8, C-H in C 438.0; formed C-C in CCOc1ccccc1 371.2, C-H in OCO 411.2; ΔH 808.8 - 782.4 = 26.4 kJ/mol